Proton affinities of [O-][O+]=CC1CO1, computed (gas phase, 298.15 K, machine-learned potential, ±0.018 eV):

ion formed,atom,proton affinity (eV)
[O-][O+]=CC1C[OH+]1,O,7.585
[O-][OH+2]=CC1CO1,O,6.103